## Bond strengths (computed, isolated molecules, 298.15 K, ±0.5 kcal/mol)

### C=C(C=CCc1ccccc1)Oc1ccccc1

{"bond": "C-C", "radicals_formed": "C=[C]Oc1ccccc1 + [CH]=CCc1ccccc1", "bond_dissociation_enthalpy_kcal_per_mol": 115.8}
{"bond": "C-H", "radicals_formed": "[CH]=C(C=CCc1ccccc1)Oc1ccccc1 + hydrogen atom ([H])", "bond_dissociation_enthalpy_kcal_per_mol": 115.1}
{"bond": "C-H", "radicals_formed": "C=C(C=CCc1ccccc1)Oc1[c]cccc1 + hydrogen atom ([H])", "bond_dissociation_enthalpy_kcal_per_mol": 114.0}
{"bond": "C-H", "radicals_formed": "C=C(C=CCc1ccccc1)Oc1cc[c]cc1 + hydrogen atom ([H])", "bond_dissociation_enthalpy_kcal_per_mol": 113.3}
{"bond": "C-H", "radicals_formed": "C=C(C=CCc1cc[c]cc1)Oc1ccccc1 + hydrogen atom ([H])", "bond_dissociation_enthalpy_kcal_per_mol": 112.8}
{"bond": "C-H", "radicals_formed": "C=C(C=CCc1ccccc1)Oc1c[c]ccc1 + hydrogen atom ([H])", "bond_dissociation_enthalpy_kcal_per_mol": 112.7}
{"bond": "C-H", "radicals_formed": "C=C(C=CCc1[c]cccc1)Oc1ccccc1 + hydrogen atom ([H])", "bond_dissociation_enthalpy_kcal_per_mol": 112.7}
{"bond": "C-H", "radicals_formed": "C=C(C=CCc1c[c]ccc1)Oc1ccccc1 + hydrogen atom ([H])", "bond_dissociation_enthalpy_kcal_per_mol": 112.5}
{"bond": "C-H", "radicals_formed": "C=C(C=[C]Cc1ccccc1)Oc1ccccc1 + hydrogen atom ([H])", "bond_dissociation_enthalpy_kcal_per_mol": 109.3}
{"bond": "C-H", "radicals_formed": "C=C([C]=CCc1ccccc1)Oc1ccccc1 + hydrogen atom ([H])", "bond_dissociation_enthalpy_kcal_per_mol": 104.5}
{"bond": "C-C", "radicals_formed": "[CH]=CC(=C)Oc1ccccc1 + benzyl radical ([CH2]c1ccccc1)", "bond_dissociation_enthalpy_kcal_per_mol": 90.8}
{"bond": "C-C", "radicals_formed": "[CH2]C=CC(=C)Oc1ccccc1 + phenyl radical ([c]1ccccc1)", "bond_dissociation_enthalpy_kcal_per_mol": 84.3}
{"bond": "C-O", "radicals_formed": "C=C([O])C=CCc1ccccc1 + phenyl radical ([c]1ccccc1)", "bond_dissociation_enthalpy_kcal_per_mol": 78.9}
{"bond": "C-H", "radicals_formed": "C=C(C=C[CH]c1ccccc1)Oc1ccccc1 + hydrogen atom ([H])", "bond_dissociation_enthalpy_kcal_per_mol": 78.5}
{"bond": "C-O", "radicals_formed": "C=[C]C=CCc1ccccc1 + phenoxy radical ([O]c1ccccc1)", "bond_dissociation_enthalpy_kcal_per_mol": 71.2}

### C=C(C=CCl)C(F)F

{"bond": "C-C", "radicals_formed": "C=[C]C(F)F + [CH]=CCl", "bond_dissociation_enthalpy_kcal_per_mol": 116.9}
{"bond": "C-H", "radicals_formed": "[CH]=C(C=CCl)C(F)F + hydrogen atom ([H])", "bond_dissociation_enthalpy_kcal_per_mol": 113.6}
{"bond": "C-H", "radicals_formed": "C=C(C=[C]Cl)C(F)F + hydrogen atom ([H])", "bond_dissociation_enthalpy_kcal_per_mol": 109.4}
{"bond": "C-F", "radicals_formed": "C=C([CH]F)C=CCl + fluorine atom ([F])", "bond_dissociation_enthalpy_kcal_per_mol": 107.7}
{"bond": "C-H", "radicals_formed": "C=C([C]=CCl)C(F)F + hydrogen atom ([H])", "bond_dissociation_enthalpy_kcal_per_mol": 104.5}
{"bond": "C-Cl", "radicals_formed": "[CH]=CC(=C)C(F)F + chlorine atom ([Cl])", "bond_dissociation_enthalpy_kcal_per_mol": 95.1}
{"bond": "C-H", "radicals_formed": "C=C(C=CCl)[C](F)F + hydrogen atom ([H])", "bond_dissociation_enthalpy_kcal_per_mol": 93.9}
{"bond": "C-C", "radicals_formed": "C=[C]C=CCl + F[CH]F", "bond_dissociation_enthalpy_kcal_per_mol": 92.8}

### C=C(C=CCl)CCl

{"bond": "C-C", "radicals_formed": "C=[C]CCl + [CH]=CCl", "bond_dissociation_enthalpy_kcal_per_mol": 113.6}
{"bond": "C-H", "radicals_formed": "[CH]=C(C=CCl)CCl + hydrogen atom ([H])", "bond_dissociation_enthalpy_kcal_per_mol": 113.1}
{"bond": "C-H", "radicals_formed": "C=C(C=[C]Cl)CCl + hydrogen atom ([H])", "bond_dissociation_enthalpy_kcal_per_mol": 108.9}
{"bond": "C-H", "radicals_formed": "C=C([C]=CCl)CCl + hydrogen atom ([H])", "bond_dissociation_enthalpy_kcal_per_mol": 104.5}
{"bond": "C-Cl", "radicals_formed": "[CH]=CC(=C)CCl + chlorine atom ([Cl])", "bond_dissociation_enthalpy_kcal_per_mol": 95.1}
{"bond": "C-C", "radicals_formed": "C=[C]C=CCl + [CH2]Cl", "bond_dissociation_enthalpy_kcal_per_mol": 88.1}
{"bond": "C-H", "radicals_formed": "C=C([CH]Cl)C=CCl + hydrogen atom ([H])", "bond_dissociation_enthalpy_kcal_per_mol": 87.3}
{"bond": "C-Cl", "radicals_formed": "[CH2]C(=C)C=CCl + chlorine atom ([Cl])", "bond_dissociation_enthalpy_kcal_per_mol": 72.0}

### C=C(C=CCl)c1ccc(N)cc1

{"bond": "C-H", "radicals_formed": "C=C(C=CCl)c1c[c]c(N)cc1 + hydrogen atom ([H])", "bond_dissociation_enthalpy_kcal_per_mol": 113.2}
{"bond": "C-H", "radicals_formed": "[CH]=C(C=CCl)c1ccc(N)cc1 + hydrogen atom ([H])", "bond_dissociation_enthalpy_kcal_per_mol": 112.2}
{"bond": "C-H", "radicals_formed": "C=C(C=CCl)c1[c]cc(N)cc1 + hydrogen atom ([H])", "bond_dissociation_enthalpy_kcal_per_mol": 111.6}
{"bond": "C-H", "radicals_formed": "C=C(C=[C]Cl)c1ccc(N)cc1 + hydrogen atom ([H])", "bond_dissociation_enthalpy_kcal_per_mol": 109.9}
{"bond": "C-C", "radicals_formed": "C=[C]c1ccc(N)cc1 + [CH]=CCl", "bond_dissociation_enthalpy_kcal_per_mol": 107.3}
{"bond": "C-C", "radicals_formed": "C=[C]C=CCl + Nc1cc[c]cc1", "bond_dissociation_enthalpy_kcal_per_mol": 104.8}
{"bond": "C-N", "radicals_formed": "C=C(C=CCl)c1cc[c]cc1 + amino radical ([NH2])", "bond_dissociation_enthalpy_kcal_per_mol": 104.3}
{"bond": "C-H", "radicals_formed": "C=C([C]=CCl)c1ccc(N)cc1 + hydrogen atom ([H])", "bond_dissociation_enthalpy_kcal_per_mol": 101.8}
{"bond": "C-Cl", "radicals_formed": "[CH]=CC(=C)c1ccc(N)cc1 + chlorine atom ([Cl])", "bond_dissociation_enthalpy_kcal_per_mol": 95.4}
{"bond": "N-H", "radicals_formed": "C=C(C=CCl)c1ccc([NH])cc1 + hydrogen atom ([H])", "bond_dissociation_enthalpy_kcal_per_mol": 90.5}

### C=C(C=CF)C(C)(C)C

{"bond": "C-F", "radicals_formed": "[CH]=CC(=C)C(C)(C)C + fluorine atom ([F])", "bond_dissociation_enthalpy_kcal_per_mol": 122.6}
{"bond": "C-C", "radicals_formed": "C=[C]C(C)(C)C + [CH]=CF", "bond_dissociation_enthalpy_kcal_per_mol": 112.8}
{"bond": "C-H", "radicals_formed": "C=C(C=[C]F)C(C)(C)C + hydrogen atom ([H])", "bond_dissociation_enthalpy_kcal_per_mol": 112.0}
{"bond": "C-H", "radicals_formed": "[CH]=C(C=CF)C(C)(C)C + hydrogen atom ([H])", "bond_dissociation_enthalpy_kcal_per_mol": 111.5}
{"bond": "C-H", "radicals_formed": "C=C([C]=CF)C(C)(C)C + hydrogen atom ([H])", "bond_dissociation_enthalpy_kcal_per_mol": 102.6}
{"bond": "C-H", "radicals_formed": "[CH2]C(C)(C)C(=C)C=CF + hydrogen atom ([H])", "bond_dissociation_enthalpy_kcal_per_mol": 102.0}
{"bond": "C-C", "radicals_formed": "C=[C]C=CF + tert-butyl radical (C[C](C)C)", "bond_dissociation_enthalpy_kcal_per_mol": 86.4}
{"bond": "C-C", "radicals_formed": "C=C(C=CF)[C](C)C + methyl radical ([CH3])", "bond_dissociation_enthalpy_kcal_per_mol": 74.8}

### C=C(C=CF)CC#N

{"bond": "C-F", "radicals_formed": "[CH]=CC(=C)CC#N + fluorine atom ([F])", "bond_dissociation_enthalpy_kcal_per_mol": 122.3}
{"bond": "C-C", "radicals_formed": "C=[C]CC#N + [CH]=CF", "bond_dissociation_enthalpy_kcal_per_mol": 117.7}
{"bond": "C-H", "radicals_formed": "[CH]=C(C=CF)CC#N + hydrogen atom ([H])", "bond_dissociation_enthalpy_kcal_per_mol": 113.3}
{"bond": "C-H", "radicals_formed": "C=C(C=[C]F)CC#N + hydrogen atom ([H])", "bond_dissociation_enthalpy_kcal_per_mol": 112.2}
{"bond": "C-C", "radicals_formed": "[CH2]C(=C)C=CF + [C]#N", "bond_dissociation_enthalpy_kcal_per_mol": 108.3}
{"bond": "C-H", "radicals_formed": "C=C([C]=CF)CC#N + hydrogen atom ([H])", "bond_dissociation_enthalpy_kcal_per_mol": 106.5}
{"bond": "C-C", "radicals_formed": "C=[C]C=CF + [CH2]C#N", "bond_dissociation_enthalpy_kcal_per_mol": 85.2}
{"bond": "C-H", "radicals_formed": "C=C([CH]C#N)C=CF + hydrogen atom ([H])", "bond_dissociation_enthalpy_kcal_per_mol": 84.7}